Calculated bond strengths of Cc1ncsc1C=C(C#N)c1cccc2cnnc(C(C)C)c12 (isolated molecules, 298.15 K, ±0.8 kcal/mol)

bond	radicals formed	bond dissociation enthalpy (kcal/mol)
C-C	C[CH]c1nncc2cccc(C(C#N)=Cc3scnc3C)c12 + [CH3]	76.5
C-H	C[C](C)c1nncc2cccc(C(C#N)=Cc3scnc3C)c12 + [H]	86.6
C-H	[CH2]c1ncsc1C=C(C#N)c1cccc2cnnc(C(C)C)c12 + [H]	87.6
C-C	Cc1ncsc1C=C(C#N)c1cccc2cnn[c]c12 + C[CH]C	91.3
C-H	[CH2]C(C)c1nncc2cccc(C(C#N)=Cc3scnc3C)c12 + [H]	102.5
C-H	Cc1ncsc1[C]=C(C#N)c1cccc2cnnc(C(C)C)c12 + [H]	105.8
C-C	Cc1ncsc1C=[C]C#N + CC(C)c1nncc2ccc[c]c12	106.6
C-C	[CH3] + CC(C)c1nncc2cccc(C(C#N)=Cc3[c]ncs3)c12	107.2
C-H	Cc1ncsc1C=C(C#N)c1cccc2[c]nnc(C(C)C)c12 + [H]	107.7
C-H	Cc1n[c]sc1C=C(C#N)c1cccc2cnnc(C(C)C)c12 + [H]	111.2
C-H	Cc1ncsc1C=C(C#N)c1[c]ccc2cnnc(C(C)C)c12 + [H]	113.2
C-H	Cc1ncsc1C=C(C#N)c1c[c]cc2cnnc(C(C)C)c12 + [H]	113.4
C-H	Cc1ncsc1C=C(C#N)c1cc[c]c2cnnc(C(C)C)c12 + [H]	114.0
C-C	Cc1ncsc1C=[C]c1cccc2cnnc(C(C)C)c12 + [C]#N	118.7
C-C	Cc1[c]scn1 + [CH]=C(C#N)c1cccc2cnnc(C(C)C)c12	128.3